Calculated geometry and vibrations (isolated molecules, Å, at the energy minimum)

**N#C[C@](O)(Cl)Cc1ccccc1, C9H8ClNO**

Vibrational wavenumbers, cm⁻¹: 33, 66, 83, 148, 168, 236, 255, 311, 333, 408, 412, 415, 479, 496, 571, 597, 628, 697, 712, 781, 810, 858, 896, 927, 937, 989, 1008, 1020, 1051, 1073, 1104, 1131, 1175, 1202, 1234, 1277, 1338, 1344, 1366, 1389, 1477, 1491, 1535, 1635, 1655, 2288, 3073, 3132, 3176, 3182, 3191, 3201, 3210, 3812
Zero-point energy: 395 kJ/mol
Entropy at 298.15 K (vibrations below 60 cm^-1 counted as 60): 436.7 J/(mol K)
Rotational constants (GHz): 1.748, 0.493, 0.446

20
C9H8ClNO
N 1.994 -2.538 -0.600
C -0.579 0.094 0.052
H -0.428 2.835 -2.681
H 2.376 -0.791 2.216
C -0.633 -0.975 1.109
H -0.902 -1.272 -1.572
C -0.467 2.070 -1.919
C 0.748 -1.510 1.478
H -0.148 3.441 -0.298
H -1.236 -1.817 0.776
O 1.481 -0.486 2.043
C 1.441 -2.097 0.314
Cl 0.540 -2.867 2.662
H -0.803 0.472 -3.313
C -0.364 1.427 0.401
C -0.679 0.743 -2.274
C -0.735 -0.239 -1.292
C -0.310 2.411 -0.579
H -0.236 1.691 1.442
H -1.061 -0.594 2.036

**N#C[C@](O)(Cl)Cc1ccco1, C7H6ClNO2**

Vibrational wavenumbers, cm⁻¹: 42, 69, 107, 146, 190, 243, 311, 367, 380, 419, 478, 496, 583, 606, 623, 672, 743, 754, 827, 879, 886, 902, 938, 987, 1032, 1049, 1098, 1164, 1181, 1238, 1246, 1294, 1344, 1417, 1450, 1465, 1555, 1657, 2301, 3056, 3136, 3263, 3274, 3297, 3739
Zero-point energy: 316 kJ/mol
Entropy at 298.15 K (vibrations below 60 cm^-1 counted as 60): 417.4 J/(mol K)
Rotational constants (GHz): 2.096, 0.610, 0.581

17
C7H6ClNO2
H -0.445 1.435 -1.289
C 0.005 -0.497 -0.507
C -1.257 -2.189 0.102
H -2.157 -2.607 0.512
O -1.209 -0.826 0.039
O -0.973 1.688 1.295
H 1.695 -1.658 -1.208
C 0.294 0.949 -0.649
C 0.651 3.101 0.486
C 0.264 1.696 0.693
C 0.707 -1.620 -0.784
H -1.328 0.792 1.227
H 1.275 1.070 -1.101
N 0.965 4.189 0.258
H 0.110 -3.772 -0.467
C -0.119 -2.724 -0.392
Cl 1.521 0.973 1.783